Isomers (calculated, gas phase, 298.15 K):

**C8H11FO2 (±0.2 kcal/mol)**

isomer: ΔH relative to the lowest isomer listed (kcal/mol)
- C=C[C@H](F)OC/C=C/[C@H]1CO1: 0.0
- C=C[C@H](F)OC/C=C/[C@@H]1CO1: 0.4
- C=C[C@H](F)OC/C=C\[C@@H]1CO1: 0.7
- C=C[C@H](F)OC/C=C\[C@H]1CO1: 1.1

**C12H13FO (±0.2 kcal/mol)**

- FC[C@H]1C[C@@H]1/C=C\Oc1ccccc1: 0.0
- FC[C@H]1C[C@@H]1/C=C/Oc1ccccc1: 0.8
- FC[C@H]1C[C@H]1/C=C\Oc1ccccc1: 1.2
- FC[C@H]1C[C@H]1/C=C/Oc1ccccc1: 1.4

**C5H9NO3 (±0.19 kcal/mol)**

- CC(=O)O[C@H]1C[N@]1CO: 0.0
- CC(=O)O[C@H]1C[N@@]1CO: 3.2

**C13H23F2N7O (±1 kcal/mol)**

- CC(C)(CC(N)=O)C1([C@](C)(C(F)F)n2cnnc2NN)CNC1: 0.0
- CN(C)[C@]1([C@H](/N=C/c2nn[nH]n2)C(F)F)CCC[C@]1(CN)CO: 9.6
- CN(N[C@H](O)[C@@]1(N(C)C)CCCNC1)c1nnncc1C(F)F: 32.1

**C9H6N8 (±0.3 kcal/mol)**

- C(=C\c1ncnc2nnncc12)/c1c[nH]nn1: 0.0
- C(=C/c1ncnc2nnncc12)/c1c[nH]nn1: 3.3

**C6H9FO2 (±0.4 kcal/mol)**

- CCC(=O)CCC(=O)F: 0.0
- CC(=O)/C=C(\O)CCF: 13.7
- C=CC[C@H](F)OC(C)=O: 15.5
- CC/C(O)=C/C(=O)CF: 16.4
- C=C(C)CC(=O)[C@H](O)F: 24.8
- C=CCOC(=O)CCF: 25.4
- F[C@H]1CO[C@@H]2COC[C@H]12: 32.4
- C=CO[C@H](F)/C=C/CO: 51.5
- C=C[C@H](CO)O/C=C\F: 60.2
- CC#C[C@](O)(CF)OC: 62.5
- C#C[C@](O)(CCF)OC: 66.9
- C=C(F)CO/C=C\OC: 68.4

**C15H26N2O (±0.3 kcal/mol)**

- NC[C@H]1CCCCN1C#C[C@@H]1CCCCOCC1: 0.0
- NC[C@H]1CCCCN1C#C[C@H]1CCCCOCC1: 1.8

**C13H20N4O2S (±0.3 kcal/mol)**

- NC[C@H]1C[C@H](N)[C@@H]2O[C@@H](/N=N/c3cccs3)C[C@H]2[C@@H]1O: 0.0
- NC[C@H]1C[C@@H](N)[C@H]2O[C@H](/N=N/c3cccs3)C[C@H]2[C@H]1O: 2.1
- NC[C@H]1C[C@H](N)[C@H]2O[C@H](/N=N/c3cccs3)C[C@H]2[C@H]1O: 2.8